# Computed geometry (gas phase, Å, at the energy minimum)

10
C4H4BrCl
H 1.535 0.909 -0.116
H -0.137 -2.821 0.032
Cl 0.805 1.893 -2.128
Br -0.441 -2.329 2.495
C -0.558 0.479 -0.274
C -0.444 -0.743 0.181
C -0.315 -1.951 0.643
C 0.613 1.393 -0.418
H 0.472 2.308 0.149
H -1.529 0.861 -0.564

Structure: ClCC=C=CBr